# Bond strengths (computed, gas phase, 298.15 K, ±2 kJ/mol)

## CS(=O)(=O)C(C(=O)O)C(=O)O

bond	radicals formed	bond dissociation enthalpy (kJ/mol)
C-S	methyl radical ([CH3]) + O=C(O)C(C(=O)O)[S](=O)=O	317
C-S	C[S](=O)=O + O=C(O)[CH]C(=O)O	244
C-C	CS(=O)(=O)[CH]C(=O)O + O=[C]O	360
C-O	CS(=O)(=O)C([C]=O)C(=O)O + hydroxyl radical ([OH])	463
C-H	[CH2]S(=O)(=O)C(C(=O)O)C(=O)O + hydrogen atom ([H])	438
C-H	CS(=O)(=O)[C](C(=O)O)C(=O)O + hydrogen atom ([H])	393
O-H	CS(=O)(=O)C(C([O])=O)C(=O)O + hydrogen atom ([H])	472

## CS(=O)C(C(=O)O)C(=O)O

bond	radicals formed	bond dissociation enthalpy (kJ/mol)
C-S	methyl radical ([CH3]) + O=[S]C(C(=O)O)C(=O)O	251
C-S	C[S]=O + O=C(O)[CH]C(=O)O	201
C-C	CS(=O)[CH]C(=O)O + O=[C]O	366
C-O	CS(=O)C([C]=O)C(=O)O + hydroxyl radical ([OH])	473
C-H	[CH2]S(=O)C(C(=O)O)C(=O)O + hydrogen atom ([H])	428
C-H	CS(=O)[C](C(=O)O)C(=O)O + hydrogen atom ([H])	378
O-H	CS(=O)C(C([O])=O)C(=O)O + hydrogen atom ([H])	477

## CSC(C(=O)O)C(=O)O

bond	radicals formed	bond dissociation enthalpy (kJ/mol)
C-S	methyl radical ([CH3]) + O=C(O)C([S])C(=O)O	320
C-S	C[S] + O=C(O)[CH]C(=O)O	263
C-C	CS[CH]C(=O)O + O=[C]O	305
C-O	CSC([C]=O)C(=O)O + hydroxyl radical ([OH])	456
C-H	[CH2]SC(C(=O)O)C(=O)O + hydrogen atom ([H])	402
C-H	CS[C](C(=O)O)C(=O)O + hydrogen atom ([H])	351
O-H	CSC(C([O])=O)C(=O)O + hydrogen atom ([H])	436